Distorted molecules: calculated positions (Å) and forces (kcal/mol/Å, ±0.2); atoms in the order of the SMILES, hydrogens last

O=C(O)/C=C/C=C/O:

Energy above the relaxed shape: 58.1 kcal/mol

14
positions, forces
O -2.518 -1.088 1.269 -104.4 -322.1 -1.5
C -2.156 -0.080 1.260 111.3 394.6 10.9
O -2.939 1.049 1.917 140.7 24.4 -81.3
C -0.897 0.600 0.638 -73.2 -152.7 13.2
C -0.081 -0.193 -0.011 83.5 -2.6 -42.1
C 1.185 0.240 -0.743 -56.8 -51.1 39.3
C 1.995 -0.662 -1.312 -88.7 -85.1 14.6
O 3.031 -0.444 -2.022 75.2 42.9 -33.5
H -3.616 0.627 2.274 -113.0 -64.7 59.3
H -0.718 1.535 0.724 13.2 142.9 16.1
H -0.145 -1.248 -0.020 -18.8 -22.9 0.7
H 1.385 1.249 -0.655 18.5 46.6 -5.9
H 1.735 -1.813 -1.433 3.5 58.5 19.2
H 3.203 0.510 -1.954 8.9 -8.8 -8.9

Bond to hydrogen, length, relaxed length, force on H away from its neighbour:
O3–H9 0.874 0.964 143.0
C4–H10 0.956 1.081 143.7
C5–H11 1.057 1.086 24.0
C6–H12 1.032 1.084 48.6
C7–H13 1.186 1.081 -59.5
O8–H14 0.972 0.962 -7.7

C=C(C)C[C@@H](C=O)C(=C)C:

Energy above the relaxed shape: 109.2 kcal/mol

24
positions, forces
C 1.180 -0.819 2.091 -107.5 -102.4 196.0
C 1.239 -0.750 0.846 126.5 147.7 -59.7
C 2.319 0.260 0.368 109.9 -79.2 41.8
C 0.519 -1.200 -0.237 -163.2 -0.8 80.6
C -0.078 -0.182 -1.063 -120.0 29.3 -21.2
C -1.158 -0.806 -2.202 47.2 81.7 72.6
O -1.378 -1.951 -2.204 -22.9 -59.4 -21.9
C -0.956 0.959 -0.267 -23.1 -228.0 -2.0
C -0.756 2.129 -0.561 -42.4 181.3 22.1
C -2.144 0.472 0.548 131.6 -42.0 51.8
H 1.716 -0.584 3.064 -3.5 10.1 -51.5
H 0.184 -1.566 2.483 61.1 42.4 -22.9
H 3.080 0.497 1.249 -39.3 -4.9 -41.4
H 2.158 1.102 -0.188 -36.3 55.7 -18.3
H 2.998 -0.277 -0.397 -16.9 5.8 24.7
H -0.300 -1.746 0.336 5.3 -0.6 -31.3
H 1.055 -1.872 -0.650 78.9 -106.5 -85.5
H 0.538 0.320 -1.714 45.4 32.6 -25.2
H -1.663 0.030 -2.766 4.2 -17.7 -3.0
H -1.445 2.877 -0.071 23.2 -9.2 -19.8
H 0.001 2.441 -1.155 49.2 26.3 -38.3
H -1.655 -0.062 1.479 -24.6 19.3 -35.1
H -2.705 -0.245 0.102 -37.2 -46.8 -37.3
H -2.708 1.209 0.925 -45.5 65.4 24.9

Bond to hydrogen, length, relaxed length, force on H away from its neighbour:
C1–H11 1.135 1.081 -43.7
C1–H12 1.305 1.083 -77.8
C3–H13 1.188 1.087 -56.9
C3–H14 1.022 1.091 61.6
C3–H15 1.155 1.092 -29.0
C4–H16 1.139 1.090 -19.3
C4–H17 0.954 1.093 156.4
C5–H18 1.027 1.095 59.1
C6–H19 1.128 1.106 -13.5
C9–H20 1.129 1.082 -28.9
C9–H21 1.012 1.082 67.4
C10–H22 1.179 1.089 -46.6
C10–H23 1.014 1.092 70.1
C10–H24 1.002 1.087 83.1